**Computed vibrations (gas phase, harmonic)**

**N/C=C/C=C\c1ccc(C(F)(F)F)cc1, C11H10F3N**

Frequencies (harmonic, cm-1): 4, 34, 58, 84, 143, 151, 184, 209, 244, 284, 335, 370, 391, 408, 415, 480, 489, 538, 570, 578, 585, 608, 642, 698, 741, 760, 780, 829, 848, 860, 878, 951, 980, 994, 1003, 1036, 1051, 1090, 1128, 1130, 1172, 1202, 1206, 1220, 1229, 1267, 1330, 1338, 1345, 1348, 1359, 1435, 1463, 1556, 1614, 1644, 1664, 1667, 1711, 3141, 3167, 3169, 3176, 3183, 3197, 3208, 3213, 3580, 3693
Zero-point energy: 496.8 kJ/mol
Entropy at 298.15 K (vibrations below 60 cm^-1 counted as 60): 491.0 J/(mol K)
Rotational constants (GHz): 1.301, 0.237, 0.213

**N/C=C/C=C/c1ccc(N)cc1, C10H12N2**

Frequencies (harmonic, cm-1): 23, 71, 76, 122, 205, 216, 267, 278, 282, 361, 374, 395, 416, 438, 518, 520, 597, 638, 654, 662, 730, 802, 813, 825, 841, 866, 870, 929, 951, 967, 992, 1031, 1065, 1092, 1146, 1181, 1197, 1199, 1242, 1291, 1307, 1324, 1332, 1338, 1359, 1395, 1470, 1556, 1625, 1651, 1655, 1671, 1678, 1714, 3135, 3140, 3147, 3166, 3168, 3175, 3182, 3192, 3563, 3564, 3666, 3670
Zero-point energy: 526.3 kJ/mol
Entropy at 298.15 K (vibrations below 60 cm^-1 counted as 60): 447.1 J/(mol K)
Rotational constants (GHz): 4.365, 0.299, 0.280